## Isomers (computed, gas phase, 298.15 K)

### C8H17N3 (±0.2 kcal/mol)

isomer	ΔH relative to the lowest isomer listed (kcal/mol)
CN[C@]12CC[C@H](N)[C@H]1CNC2	0.0
CN[C@]12CC[C@@H](N)[C@@H]1CNC2	12.4
CN[C@]12CC[C@H](N)[C@@H]1CNC2	11.2
CN[C@]12CC[C@@H](N)[C@H]1CNC2	1.2

### C9H18S (±0.2 kcal/mol)

isomer	ΔH relative to the lowest isomer listed (kcal/mol)
CC(C)[C@H]1CCSC[C@@H]1C	0.0
CC(C)[C@H]1CCSC[C@H]1C	2.8

### C15H25NO4 (±0.3 kcal/mol)

isomer	ΔH relative to the lowest isomer listed (kcal/mol)
CC[C@H]1C[C@H](NC(=O)[C@H]2CCCCCO2)C[C@H]1C(=O)O	1.8
CC[C@H]1C[C@H](NC(=O)[C@@H]2CCCCCO2)C[C@H]1C(=O)O	0.7
CC[C@H]1C[C@@H](NC(=O)[C@H]2CCCCCO2)C[C@H]1C(=O)O	0.0
CC[C@H]1C[C@@H](NC(=O)[C@H]2CCCCCO2)C[C@@H]1C(=O)O	1.3

### C7H9NO2 (±0.5 kcal/mol)

isomer	ΔH relative to the lowest isomer listed (kcal/mol)
CC#CCC(=O)/N=C/CO	50.1
CC(=O)CC#CCC(N)=O	21.4
C=C(C)[C@](O)(C#N)CC=O	27.8
C#CCC(=O)NCC(C)=O	29.2
CCc1cocc1C(N)=O	0.0

### C10H19FN4OS (±0.3 kcal/mol)

isomer	ΔH relative to the lowest isomer listed (kcal/mol)
CN(C)[C@](F)(Sc1ncn[nH]1)[C@H](O)C(C)(C)C	0.0
CN(C)[C@](F)(Sc1ncn[nH]1)[C@@H](O)C(C)(C)C	2.6

### C9H12O3 (±0.2 kcal/mol)

isomer	ΔH relative to the lowest isomer listed (kcal/mol)
CC(=O)[C@H]1CC[C@@H]([C@@H]2CO2)C1=O	1.1
CC(=O)[C@H]1CC[C@H]([C@@H]2CO2)C1=O	0.4
CC(=O)[C@H]1CC[C@@H]([C@H]2CO2)C1=O	0.6
CC(=O)[C@H]1CC[C@H]([C@H]2CO2)C1=O	0.0

### C9H7NO2 (±0.5 kcal/mol)

isomer	ΔH relative to the lowest isomer listed (kcal/mol)
COC(=O)c1cccc(C#N)c1	0.0
N#CCC(=O)c1cccc(O)c1	8.3
C#Cc1cccc(C(=O)O)c1N	14.3
C#Cc1ccnc(OC(C)=O)c1	35.2

### C15H22SSi (±0.3 kcal/mol)

isomer	ΔH relative to the lowest isomer listed (kcal/mol)
C=C[C@H](Cc1ccccc1)S/C=C\[Si](C)(C)C	1.3
C=C[C@H](Cc1ccccc1)S/C=C/[Si](C)(C)C	0.0